Calculated conformers (gas phase, atoms numbered as in the SMILES, hydrogens last, ±0.4 kJ/mol)

COC/C=C(/O)CN(C)C

conformer	shape	relative energy (kJ/mol)
1	C1-O2-C3-C4 70°; O2-C3-C4-C5 -118°; C4-C5-O6-H17 -167°; C4-C5-C7-N8 145°; C5-C7-N8-C9 -73°; hydrogen bond O6-H···N8 2.02 Å	0.0
2	C1-O2-C3-C4 -66°; O2-C3-C4-C5 -63°; C4-C5-O6-H17 171°; C4-C5-C7-N8 -148°; C5-C7-N8-C9 -163°; hydrogen bond O6-H···N8 2.02 Å	0.8
3	C1-O2-C3-C4 69°; O2-C3-C4-C5 -107°; C4-C5-O6-H17 167°; C4-C5-C7-N8 -144°; C5-C7-N8-C9 -163°; hydrogen bond O6-H···N8 2.03 Å	0.9
4	C1-O2-C3-C4 -178°; O2-C3-C4-C5 -72°; C4-C5-O6-H17 170°; C4-C5-C7-N8 -148°; C5-C7-N8-C9 -163°; hydrogen bond O6-H···N8 2.03 Å	1.7

COC/C=C(\O)CN(C)C

conformer	shape	relative energy (kJ/mol)
1	C1-O2-C3-C4 70°; O2-C3-C4-C5 -118°; C4-C5-O6-H17 167°; C4-C5-C7-N8 -142°; C5-C7-N8-C9 72°; hydrogen bond O6-H···N8 2.06 Å	0.0
2	C1-O2-C3-C4 -179°; O2-C3-C4-C5 -131°; C4-C5-O6-H17 165°; C4-C5-C7-N8 -141°; C5-C7-N8-C9 73°; hydrogen bond O6-H···N8 2.06 Å	1.8
3	C1-O2-C3-C4 -180°; O2-C3-C4-C5 -126°; C4-C5-O6-H17 164°; C4-C5-C7-N8 -140°; C5-C7-N8-C9 73°; hydrogen bond O6-H···N8 2.07 Å	1.8
4	C1-O2-C3-C4 180°; O2-C3-C4-C5 3°; C4-C5-O6-H17 0°; C4-C5-C7-N8 19°; C5-C7-N8-C9 76°; hydrogen bond O6-H···O2 1.81 Å	5.9
5	C1-O2-C3-C4 179°; O2-C3-C4-C5 -1°; C4-C5-O6-H17 0°; C4-C5-C7-N8 -106°; C5-C7-N8-C9 60°; hydrogen bond O6-H···O2 1.81 Å	9.9

COC/C=C(/O)COC

conformer	shape	relative energy (kJ/mol)
1	C1-O2-C3-C4 -67°; O2-C3-C4-C5 -61°; C4-C5-O6-H16 171°; C4-C5-C7-O8 -148°; C5-C7-O8-C9 75°; hydrogen bond O6-H···O8 2.07 Å	0.0
2	C1-O2-C3-C4 65°; O2-C3-C4-C5 68°; C4-C5-O6-H16 167°; C4-C5-C7-O8 -140°; C5-C7-O8-C9 73°; hydrogen bond O6-H···O8 2.12 Å	0.6
3	C1-O2-C3-C4 -179°; O2-C3-C4-C5 -67°; C4-C5-O6-H16 171°; C4-C5-C7-O8 -147°; C5-C7-O8-C9 74°; hydrogen bond O6-H···O8 2.09 Å	0.8
4	C1-O2-C3-C4 71°; O2-C3-C4-C5 -116°; C4-C5-O6-H16 -163°; C4-C5-C7-O8 146°; C5-C7-O8-C9 174°; hydrogen bond O6-H···O8 2.01 Å	2.5
5	C1-O2-C3-C4 -179°; O2-C3-C4-C5 -65°; C4-C5-O6-H16 167°; C4-C5-C7-O8 -151°; C5-C7-O8-C9 -171°; hydrogen bond O6-H···O8 2.00 Å	2.6